Reaction enthalpies from bond strengths (computed, isolated molecules, 298.15 K, bond dissociation enthalpies in kJ/mol, from a machine-learned potential, ±1.9 kJ/mol):

CC(=O)NCC=S + F -> FC=S + CNC(C)=O; broken C-C in CC(=O)NCC=S 334, F-H in F 570; formed C-F in FC=S 466, C-H in CNC(C)=O 392; ΔH 904 - 858 = 46 kJ/mol